Deprotonation enthalpies of CN(C)C(=O)CB(O)O, computed (isolated molecules, 298.15 K, machine-learned potential, ±2 kJ/mol):

| ion formed | atom | deprotonation enthalpy (kJ/mol) |
| --- | --- | --- |
| CN(C)C(=O)[CH-]B(O)O | C | 1484 |
| CN(C)C(=O)CB([O-])O | O | 1494 |